# Computed enthalpies of isomers (gas phase, 298.15 K)

## C13H16O4 (±3 kJ/mol)

isomer: ΔH relative to the lowest isomer listed (kJ/mol)
COc1ccc([C@@H](O)CC(=O)C[C@@H]2CO2)cc1: 242
COc1ccc(CC(=O)C[C@@H](O)[C@@H]2CO2)cc1: 238
COc1ccc([C@@H](C[C@@H]2CO2)OC(C)=O)cc1: 194
COc1ccc([C@@H](O)/C=C/C(=O)CCO)cc1: 191
COc1ccc(C(=O)/C=C\[C@@H](O)CCO)cc1: 180
COc1ccc([C@@H](O)CC(=O)CC(C)=O)cc1: 117
COc1ccc(CC(=O)[C@@H](O)CC(C)=O)cc1: 114
CC(=O)CCC(=O)C[C@@H](O)Oc1ccccc1: 81
COC(=O)[C@@H](O)CC(=O)CCc1ccccc1: 57
COC(=O)[C@@H](O)CC(=O)Cc1ccc(C)cc1: 50
CC(=O)O[C@@H](O)CC(=O)Cc1ccc(C)cc1: 4
O=C(O)C[C@@H](O)CC(=O)CCc1ccccc1: 0

## C20H26N2O (±1.4 kJ/mol)

CC(=O)[C@@H]1CN[C@@H]2C[C@@H](Cc3cc4ccccc4[nH]3)CC[C@H]2C1: 30
CC(=O)[C@@H]1CN[C@@H]2C[C@H](Cc3cc4ccccc4[nH]3)CC[C@@H]2C1: 15
CC(=O)[C@@H]1CN[C@@H]2C[C@@H](Cc3cc4ccccc4[nH]3)CC[C@@H]2C1: 13
CC(=O)[C@@H]1CN[C@@H]2C[C@H](Cc3cc4ccccc4[nH]3)CC[C@H]2C1: 0

## C5H11BFNO3 (±0.9 kJ/mol)

CO/C(CB(O)O)=N\CCF: 3
CO/C(CB(O)O)=N/CCF: 0

## C14H13NO (±1.1 kJ/mol)

N#Cc1ccc(C2=CCC[C@@H]2[C@@H]2CO2)cc1: 2
N#Cc1ccc(C2=CCC[C@@H]2[C@H]2CO2)cc1: 0

## C15H25N5O3 (±1.4 kJ/mol)

COCC[C@@H]1NCC[C@]1(NC(=O)Nc1cccc(NN)c1)OC: 1
COCC[C@@H]1NCC[C@@]1(NC(=O)Nc1cccc(NN)c1)OC: 0

## C16H24ClN5OS (±1.4 kJ/mol)

CC(=O)N[C@@H]1CCCCS[C@@H]1N[C@@]1(NCc2ccnnc2)C[C@@H]1Cl: 5
CC(=O)N[C@@H]1CCCCS[C@@H]1N[C@]1(NCc2ccnnc2)C[C@H]1Cl: 5
CC(=O)N[C@@H]1CCCCS[C@@H]1N[C@@]1(NCc2ccnnc2)C[C@H]1Cl: 2
CC(=O)N[C@@H]1CCCCS[C@@H]1N[C@]1(NCc2ccnnc2)C[C@@H]1Cl: 0

## C6H10N2O3 (±0.9 kJ/mol)

CC(=O)N/C=N/C(=O)CCO: 4
CC(=O)N/C=N\C(=O)CCO: 0

## C7H9BO2 (±0.8 kJ/mol)

OB(O)[C@@H]1[C@@H]2C=CC=C[C@@H]21: 7
OB(O)[C@H]1[C@@H]2C=CC=C[C@@H]21: 0